Calculated positions (Å) and forces (eV/Å, ±0.009), a distorted molecule. Atoms in the order of the SMILES, hydrogens last

**CC[C@H](O)/C=C\C(=O)C(F)(F)F**

Energy above the relaxed shape: 0.99 eV

atom x y z Fx Fy Fz
C1 2.95 -1.46 -0.34 -0.72 -1.76 -0.67
C2 1.88 -1.01 0.67 0.38 -5.00 -0.87
C3 0.85 -0.18 0.06 -1.21 -0.06 1.29
O4 1.47 0.96 -0.36 -1.25 4.09 -2.38
C5 -0.23 0.02 1.09 -2.30 2.15 -0.72
C6 -1.46 0.64 0.81 2.26 -1.85 1.95
C7 -1.91 1.04 -0.47 2.63 1.11 -2.72
O8 -1.15 1.27 -1.44 -1.60 -0.57 1.67
C9 -3.38 1.31 -0.65 -1.21 -0.97 0.29
F10 -3.67 1.68 -1.87 -0.19 -0.53 -0.42
F11 -3.82 2.26 0.15 0.03 0.70 0.82
F12 -4.08 0.18 -0.28 0.50 0.78 -0.81
H13 3.71 -2.13 0.11 -0.46 0.57 -0.18
H14 2.47 -2.06 -1.18 0.51 0.73 1.09
H15 3.43 -0.64 -0.83 0.39 0.62 -0.07
H16 1.40 -2.00 1.07 0.61 1.75 -0.73
H17 2.35 -0.62 1.50 0.71 1.41 1.62
H18 0.37 -0.66 -0.74 -0.46 -0.94 -1.31
H19 0.82 1.54 -0.96 1.88 -2.25 2.02
H20 -0.01 -0.27 2.11 -0.19 0.03 -0.07
H21 -2.15 0.74 1.63 -0.29 0.00 0.18